Calculated tautomers (gas phase, 298.15 K, machine-learned potential, ±2 kJ/mol):

tautomer A	tautomer B	ΔH (A to B) (kJ/mol)	ΔG (A to B) (kJ/mol)	B at equilibrium (%)
OCC(Cl)c1ccc(S)cn1	OCC(Cl)C1=NCC(=S)C=C1	99	100	<1